**Calculated bonds broken and formed (gas phase, 298.15 K, bond dissociation enthalpies in kJ/mol, ±1.8 kJ/mol)**

FCCS + chloromethane, CCl → fluoromethane, CF + SCCCl: ΔH 5.6 kJ/mol
  broken: F-C in FCCS 468.5, C-Cl in chloromethane, CCl 349.7
  formed: F-C in fluoromethane, CF 461.5, C-Cl in SCCCl 351.1

SCC1CO1 + hydrogen chloride, Cl → chlorooxirane, ClC1CO1 + methanethiol, CS: ΔH 38.6 kJ/mol
  broken: C-C in SCC1CO1 377.5, Cl-H in hydrogen chloride, Cl 431.1
  formed: C-Cl in chlorooxirane, ClC1CO1 373.3, C-H in methanethiol, CS 396.7